## Calculated bond lengths and angles (isolated molecules, atoms numbered as in the SMILES, hydrogens last)

### O=C(O)[C@@H]1CN[C@@H](O[C@@H]2[C@H]3CCC[C@@H]3C[C@@H]2Cl)C1

{"bond": "O1=C2", "length_angstrom": 1.201}
{"bond": "C2-O3", "length_angstrom": 1.344}
{"bond": "C2-C4", "length_angstrom": 1.519}
{"bond": "C4-C5", "length_angstrom": 1.531}
{"bond": "C5-N6", "length_angstrom": 1.471}
{"bond": "N6-C7", "length_angstrom": 1.440}
{"bond": "C7-O8", "length_angstrom": 1.427}
{"bond": "O8-C9", "length_angstrom": 1.401}
{"bond": "C9-C10", "length_angstrom": 1.506}
{"bond": "C10-C11", "length_angstrom": 1.517}
{"bond": "C11-C12", "length_angstrom": 1.559}
{"bond": "C12-C13", "length_angstrom": 1.558}
{"bond": "C13-C14", "length_angstrom": 1.520}
{"bond": "C14-C15", "length_angstrom": 1.521}
{"bond": "C15-C16", "length_angstrom": 1.549}
{"bond": "C16-Cl17", "length_angstrom": 1.789}
{"bond": "C7-C18", "length_angstrom": 1.538}
{"bond": "C18-C4", "length_angstrom": 1.552}
{"bond": "C16-C9", "length_angstrom": 1.578}
{"bond": "C14-C10", "length_angstrom": 1.518}

{"angle": "O1-C2-O3", "value_degrees": 121.4}
{"angle": "O1-C2-C4", "value_degrees": 123.4}
{"angle": "O3-C2-C4", "value_degrees": 115.2}
{"angle": "C2-C4-C5", "value_degrees": 111.6}
{"angle": "C2-C4-C18", "value_degrees": 110.0}
{"angle": "C5-C4-C18", "value_degrees": 102.9}
{"angle": "C4-C5-N6", "value_degrees": 100.6}
{"angle": "C5-N6-C7", "value_degrees": 105.2}
{"angle": "N6-C7-O8", "value_degrees": 108.6}
{"angle": "N6-C7-C18", "value_degrees": 103.7}
{"angle": "O8-C7-C18", "value_degrees": 111.0}
{"angle": "C7-O8-C9", "value_degrees": 113.6}
{"angle": "O8-C9-C10", "value_degrees": 112.0}
{"angle": "O8-C9-C16", "value_degrees": 115.5}

### C#C/C=C/O[C@@H](C=C)C(=C)C

{"bond": "C1#C2", "length_angstrom": 1.208}
{"bond": "C2-C3", "length_angstrom": 1.423}
{"bond": "C3=C4", "length_angstrom": 1.343}
{"bond": "C4-O5", "length_angstrom": 1.347}
{"bond": "O5-C6", "length_angstrom": 1.423}
{"bond": "C6-C7", "length_angstrom": 1.502}
{"bond": "C7=C8", "length_angstrom": 1.330}
{"bond": "C6-C9", "length_angstrom": 1.515}
{"bond": "C9=C10", "length_angstrom": 1.333}
{"bond": "C9-C11", "length_angstrom": 1.496}

{"angle": "C1-C2-C3", "value_degrees": 178.7}
{"angle": "C2-C3-C4", "value_degrees": 120.2}
{"angle": "C3-C4-O5", "value_degrees": 127.9}
{"angle": "C4-O5-C6", "value_degrees": 117.8}
{"angle": "O5-C6-C7", "value_degrees": 107.7}
{"angle": "O5-C6-C9", "value_degrees": 112.1}
{"angle": "C7-C6-C9", "value_degrees": 109.8}
{"angle": "C6-C7-C8", "value_degrees": 125.2}
{"angle": "C6-C9-C10", "value_degrees": 119.9}
{"angle": "C6-C9-C11", "value_degrees": 116.4}
{"angle": "C10-C9-C11", "value_degrees": 123.7}

### C#C/C=C\O[C@@H](C=C)C(=C)C

{"bond": "C1#C2", "length_angstrom": 1.208}
{"bond": "C2-C3", "length_angstrom": 1.421}
{"bond": "C3=C4", "length_angstrom": 1.341}
{"bond": "C4-O5", "length_angstrom": 1.348}
{"bond": "O5-C6", "length_angstrom": 1.429}
{"bond": "C6-C7", "length_angstrom": 1.499}
{"bond": "C7=C8", "length_angstrom": 1.330}
{"bond": "C6-C9", "length_angstrom": 1.512}
{"bond": "C9=C10", "length_angstrom": 1.334}
{"bond": "C9-C11", "length_angstrom": 1.497}

{"angle": "C1-C2-C3", "value_degrees": 178.9}
{"angle": "C2-C3-C4", "value_degrees": 123.5}
{"angle": "C3-C4-O5", "value_degrees": 121.8}
{"angle": "C4-O5-C6", "value_degrees": 114.9}
{"angle": "O5-C6-C7", "value_degrees": 107.9}
{"angle": "O5-C6-C9", "value_degrees": 111.0}
{"angle": "C7-C6-C9", "value_degrees": 111.4}
{"angle": "C6-C7-C8", "value_degrees": 124.8}
{"angle": "C6-C9-C10", "value_degrees": 120.0}
{"angle": "C6-C9-C11", "value_degrees": 116.4}
{"angle": "C10-C9-C11", "value_degrees": 123.5}

### COc1ccc(Cc2cccc([N+](=O)[O-])c2)cc1

{"bond": "C1-O2", "length_angstrom": 1.414}
{"bond": "O2-C3", "length_angstrom": 1.359}
{"bond": "C3:C4", "length_angstrom": 1.398}
{"bond": "C4:C5", "length_angstrom": 1.381}
{"bond": "C5:C6", "length_angstrom": 1.400}
{"bond": "C6-C7", "length_angstrom": 1.509}
{"bond": "C7-C8", "length_angstrom": 1.509}
{"bond": "C8:C9", "length_angstrom": 1.398}
{"bond": "C9:C10", "length_angstrom": 1.388}
{"bond": "C10:C11", "length_angstrom": 1.391}
{"bond": "C11:C12", "length_angstrom": 1.383}
{"bond": "C12-N13", "length_angstrom": 1.469}
{"bond": "N13=O14", "length_angstrom": 1.222}
{"bond": "N13-O15", "length_angstrom": 1.223}
{"bond": "C12:C16", "length_angstrom": 1.388}
{"bond": "C6:C17", "length_angstrom": 1.386}
{"bond": "C17:C18", "length_angstrom": 1.398}
{"bond": "C18:C3", "length_angstrom": 1.389}
{"bond": "C16:C8", "length_angstrom": 1.390}

{"angle": "C1-O2-C3", "value_degrees": 116.9}
{"angle": "O2-C3-C4", "value_degrees": 115.7}
{"angle": "O2-C3-C18", "value_degrees": 124.6}
{"angle": "C4-C3-C18", "value_degrees": 119.7}
{"angle": "C3-C4-C5", "value_degrees": 120.1}
{"angle": "C4-C5-C6", "value_degrees": 121.1}
{"angle": "C5-C6-C7", "value_degrees": 120.3}
{"angle": "C5-C6-C17", "value_degrees": 118.1}
{"angle": "C7-C6-C17", "value_degrees": 121.6}
{"angle": "C6-C7-C8", "value_degrees": 112.3}
{"angle": "C7-C8-C9", "value_degrees": 120.3}
{"angle": "C7-C8-C16", "value_degrees": 120.9}
{"angle": "C9-C8-C16", "value_degrees": 118.8}
{"angle": "C8-C9-C10", "value_degrees": 121.1}

### C[Si](C)(C)CC#CF

{"bond": "C1-Si2", "length_angstrom": 1.864}
{"bond": "Si2-C3", "length_angstrom": 1.867}
{"bond": "Si2-C4", "length_angstrom": 1.864}
{"bond": "Si2-C5", "length_angstrom": 1.891}
{"bond": "C5-C6", "length_angstrom": 1.460}
{"bond": "C6#C7", "length_angstrom": 1.199}
{"bond": "C7-F8", "length_angstrom": 1.285}

{"angle": "C1-Si2-C3", "value_degrees": 110.5}
{"angle": "C1-Si2-C4", "value_degrees": 110.6}
{"angle": "C1-Si2-C5", "value_degrees": 108.6}
{"angle": "C3-Si2-C4", "value_degrees": 110.5}
{"angle": "C3-Si2-C5", "value_degrees": 108.0}
{"angle": "C4-Si2-C5", "value_degrees": 108.7}
{"angle": "Si2-C5-C6", "value_degrees": 111.5}
{"angle": "C5-C6-C7", "value_degrees": 176.1}
{"angle": "C6-C7-F8", "value_degrees": 178.3}

### CC(C)(C)[C@@H]1COC1=O

{"bond": "C1-C2", "length_angstrom": 1.527}
{"bond": "C2-C3", "length_angstrom": 1.528}
{"bond": "C2-C4", "length_angstrom": 1.528}
{"bond": "C2-C5", "length_angstrom": 1.531}
{"bond": "C5-C6", "length_angstrom": 1.532}
{"bond": "C6-O7", "length_angstrom": 1.464}
{"bond": "O7-C8", "length_angstrom": 1.369}
{"bond": "C8=O9", "length_angstrom": 1.188}
{"bond": "C8-C5", "length_angstrom": 1.524}

{"angle": "C1-C2-C3", "value_degrees": 109.9}
{"angle": "C1-C2-C4", "value_degrees": 109.9}
{"angle": "C1-C2-C5", "value_degrees": 108.5}
{"angle": "C3-C2-C4", "value_degrees": 109.2}
{"angle": "C3-C2-C5", "value_degrees": 111.2}
{"angle": "C4-C2-C5", "value_degrees": 108.1}
{"angle": "C2-C5-C6", "value_degrees": 120.0}
{"angle": "C2-C5-C8", "value_degrees": 116.6}
{"angle": "C6-C5-C8", "value_degrees": 83.4}
{"angle": "C5-C6-O7", "value_degrees": 90.5}
{"angle": "C6-O7-C8", "value_degrees": 91.6}
{"angle": "O7-C8-O9", "value_degrees": 127.5}
{"angle": "O7-C8-C5", "value_degrees": 94.6}
{"angle": "O9-C8-C5", "value_degrees": 137.9}